Conformers (calculated, gas phase, atoms numbered as in the SMILES, hydrogens last, ±0.1 kcal/mol)

CC(=O)CCC(=S)OCOc1ccccc1:

| conformer | shape | relative energy (kcal/mol) |
| --- | --- | --- |
| 1 | C1-C2-C4-C5 176°; C2-C4-C5-C6 -62°; C4-C5-C6-S7 -42°; C5-C6-O8-C9 -176°; C6-O8-C9-O10 174° | 0.00 |
| 2 | C1-C2-C4-C5 -165°; C2-C4-C5-C6 63°; C4-C5-C6-S7 -164°; C5-C6-O8-C9 -179°; C6-O8-C9-O10 173° | 0.14 |
| 3 | C1-C2-C4-C5 157°; C2-C4-C5-C6 -70°; C4-C5-C6-S7 -7°; C5-C6-O8-C9 180°; C6-O8-C9-O10 180° | 1.28 |
| 4 | C1-C2-C4-C5 -156°; C2-C4-C5-C6 84°; C4-C5-C6-S7 98°; C5-C6-O8-C9 170°; C6-O8-C9-O10 -80° | 1.43 |
| 5 | C1-C2-C4-C5 -165°; C2-C4-C5-C6 60°; C4-C5-C6-S7 -164°; C5-C6-O8-C9 -178°; C6-O8-C9-O10 177° | 2.33 |

CC(=O)CCC(=S)OCS:

| conformer | shape | relative energy (kcal/mol) |
| --- | --- | --- |
| 1 | C1-C2-C4-C5 174°; C2-C4-C5-C6 177°; C4-C5-C6-S7 91°; C5-C6-O8-C9 175°; C6-O8-C9-S10 -82° | 0.00 |
| 2 | C1-C2-C4-C5 138°; C2-C4-C5-C6 -80°; C4-C5-C6-S7 -119°; C5-C6-O8-C9 -176°; C6-O8-C9-S10 82° | 0.43 |
| 3 | C1-C2-C4-C5 175°; C2-C4-C5-C6 -61°; C4-C5-C6-S7 157°; C5-C6-O8-C9 -180°; C6-O8-C9-S10 84° | 0.52 |
| 4 | C1-C2-C4-C5 169°; C2-C4-C5-C6 -60°; C4-C5-C6-S7 148°; C5-C6-O8-C9 179°; C6-O8-C9-S10 -85° | 0.77 |
| 5 | C1-C2-C4-C5 -174°; C2-C4-C5-C6 -178°; C4-C5-C6-S7 -89°; C5-C6-O8-C9 -174°; C6-O8-C9-S10 79° | 1.05 |